Geometry (computed, isolated molecules, Å, at the energy minimum)

CS(=O)(=O)[C@H]1CC[C@@H]2[C@H](N)CC[C@]2(F)C1, C10H18FNO2S

Rotational constants (GHz): 1.166, 0.312, 0.285

33
C10H18FNO2S
C 0.7025 -2.2791 3.3217
S 0.6405 -2.7468 1.6181
O 1.9103 -3.3253 1.2824
O -0.5656 -3.4961 1.4090
C 0.5074 -1.2029 0.7244
C 0.5240 -1.5295 -0.7684
C 0.4439 -0.2415 -1.5796
C -0.8241 0.5482 -1.2643
C -0.7969 1.9887 -1.8176
N -0.3578 2.1983 -3.1857
C 0.0974 2.7435 -0.8194
C -0.0039 1.9698 0.5092
C -0.9409 0.7921 0.2334
F -2.2498 1.2475 0.4790
C -0.7514 -0.4334 1.1071
H 0.8853 -3.2052 3.8623
H 1.5265 -1.5878 3.4765
H -0.2477 -1.8497 3.6228
H 1.4131 -0.6511 0.9900
H 1.4271 -2.0866 -1.0125
H -0.3319 -2.1692 -0.9956
H 1.3294 0.3681 -1.3723
H 0.4701 -0.4780 -2.6437
H -1.6962 -0.0096 -1.6145
H -1.8107 2.3818 -1.7437
H -0.9876 1.7567 -3.8421
H 0.5611 1.8021 -3.3362
H -0.2095 3.7822 -0.7290
H 1.1237 2.7478 -1.1896
H -0.4159 2.5613 1.3245
H 0.9722 1.6060 0.8303
H -1.6160 -1.0853 0.9717
H -0.7289 -0.1170 2.1514

CS(=O)(=O)[C@H]1CC[C@H]2C[C@H]2C1, C8H14O2S

Rotational constants (GHz): 2.069, 0.639, 0.577

25
C8H14O2S
C -0.4162 -1.5599 2.8634
S 0.7732 -1.5404 1.5550
O 0.5555 -2.7054 0.7434
O 2.0612 -1.3151 2.1479
C 0.3583 -0.0936 0.5944
C 1.3708 0.0266 -0.5418
C 1.2127 1.3908 -1.2056
C -0.2106 1.6870 -1.6142
C -0.9992 0.6913 -2.4115
C -1.3497 0.9344 -0.9669
C -1.0746 -0.1465 0.0691
H -0.3701 -0.6184 3.4040
H -0.1163 -2.3793 3.5125
H -1.4063 -1.7434 2.4577
H 0.4916 0.7465 1.2819
H 2.3829 -0.0827 -0.1549
H 1.2047 -0.7845 -1.2527
H 1.5415 2.1555 -0.4975
H 1.8719 1.4579 -2.0726
H -0.4070 2.7262 -1.8402
H -0.5284 -0.2540 -2.6443
H -1.6709 1.0620 -3.1706
H -2.2517 1.5043 -0.7954
H -1.7739 -0.0230 0.8961
H -1.2496 -1.1363 -0.3571